Computed positions (bohr), relaxed molecules. Atoms in no particular order

atom x y z
H1 5.661 -2.183 3.211
C2 1.961 -1.660 1.111
C3 -0.502 3.466 -0.262
C4 -1.898 1.087 0.526
H5 1.345 3.582 0.622
H6 -0.291 3.561 -2.302
H7 -2.217 1.131 2.560
C8 -0.391 -1.220 -0.146
Cl9 -2.222 6.207 0.683
N10 -1.294 -2.679 -1.864
H11 -3.718 0.980 -0.423
C12 3.925 -1.916 2.239
H13 -0.636 -5.634 -3.616
O14 0.277 -4.726 -2.336

Bonds of each atom but hydrogen, with their lengths:
C2: C8 2.703, C12 2.279
C3: C4 2.869, H5 2.051, H6 2.053, Cl9 3.371
C4: C3 2.869, H7 2.059, C8 2.836, H11 2.055
C8: C2 2.703, C4 2.836, N10 2.428
Cl9: C3 3.371
N10: C8 2.428, O14 2.623
C12: H1 2.007, C2 2.279
O14: N10 2.623, H13 1.816

Double bond: C8=N10
Triple bond: C2#C12

C8=N10 Z: C2 and O14 on the same side

SMILES: C#C/C(CCCl)=N\O

Atoms in the order of the SMILES: C12, C2, C8, C4, C3, Cl9, N10, O14

---

atom x y z
C1 0.121 -1.804 -0.876
H2 -2.456 0.316 1.407
O3 1.956 -1.873 3.155
H4 -1.324 5.763 0.043
N5 -3.641 -3.988 -3.201
H6 0.788 1.645 4.263
C7 1.276 -3.420 1.244
H8 1.677 3.824 -2.795
Si9 -0.804 3.538 -1.551
H10 3.152 1.597 1.881
C11 -0.630 0.638 0.498
O12 1.589 -5.646 1.262
H13 -2.803 3.220 -3.459
C14 -1.947 -3.071 -2.173
C15 1.406 0.719 2.542
H16 1.641 -1.461 -2.237

Bonds of each atom but hydrogen, with their lengths:
C1: C7 2.905, C11 2.901, C14 2.750, H16 2.069
O3: C7 2.551, C15 2.720
N5: C14 2.183
C7: C1 2.905, O3 2.551, O12 2.248
Si9: H4 2.786, H8 2.790, C11 3.555, H13 2.782
C11: C1 2.901, H2 2.065, Si9 3.555, C15 2.886
O12: C7 2.248
C14: C1 2.750, N5 2.183
C15: O3 2.720, H6 2.050, H10 2.063, C11 2.886

Double bond: C7=O12
Triple bond: N5#C14

SMILES: N#C[C@@H]1C(=O)OC[C@H]1[SiH3]

Atoms in the order of the SMILES: N5, C14, C1, C7, O12, O3, C15, C11, Si9